Computed reaction enthalpies from bond strengths (gas phase, 298.15 K, bond dissociation enthalpies in kJ/mol, from a machine-learned potential, ±2 kJ/mol)

Cc1nnc(Cl)n1C + ClCl (chlorine) → Cc1nnc(Cl)n1CCl + Cl (hydrogen chloride): ΔH -112 kJ/mol
  broken: C-H in Cc1nnc(Cl)n1C 399, Cl-Cl in ClCl (chlorine) 242
  formed: C-Cl in Cc1nnc(Cl)n1CCl 322, H-Cl in Cl (hydrogen chloride) 431